Tautomeric equilibria (calculated, gas phase, 298.15 K, ±2 kJ/mol)

tautomer A,tautomer B,ΔH (A to B) (kJ/mol),ΔG (A to B) (kJ/mol)
CC(C)(C)CNC(=O)C(N)[N+](=O)[O-],CC(C)(C)CN=C(O)C(N)[N+](=O)[O-],66.9,66.5
CC(C)(C)CNC(=O)C(N)[N+](=O)[O-],CC(C)(C)CNC(O)C(=N)[N+](=O)[O-],118.8,117.9
CC(C)(C)CNC(=O)C(N)[N+](=O)[O-],CC(C)(C)CN=C(O)C(N)=[N+]([O-])O,76.5,78.4
CC(C)(C)CNC(=O)C(N)[N+](=O)[O-],CC(C)(C)CNC(=O)C(N)=[N+]([O-])O,22.8,23.4